Electron affinities of radicals (computed, isolated molecules, 298.15 K, ±0.02 eV)

radical: anion | electron affinity (eV)
[O]B(O)c1nc(N=Nc2nc(CCO)ns2)no1: [O-]B(O)c1nc(N=Nc2nc(CCO)ns2)no1 | 4.260
[O]CCc1nscc1F: [O-]CCc1nscc1F | 2.162
[O]CCc1onnc1F: [O-]CCc1onnc1F | 2.551
[O]CCn1cccn1: [O-]CCn1cccn1 | 2.426
[O]CCn1ccnc1: [O-]CCn1ccnc1 | 2.531
[O]c1nccn1CCO: [O-]c1nccn1CCO | 2.462
[O]CCn1cnnc1: [O-]CCn1cnnc1 | 2.780
[O]CCn1cnnn1: [O-]CCn1cnnn1 | 2.943